Computed conformers (gas phase, atoms numbered as in the SMILES, hydrogens last, ±0.1 kcal/mol)

O[C@H](S)/C=C/C1CC1

conformer: shape | relative energy (kcal/mol)
1: H9-O1-C2-S3 -44°; O1-C2-S3-H11 -71°; O1-C2-C4-C5 5°; C4-C5-C6-C7 -91° | 0.00
2: H9-O1-C2-S3 52°; O1-C2-S3-H11 63°; O1-C2-C4-C5 -1°; C4-C5-C6-C7 -89° | 0.20
3: H9-O1-C2-S3 52°; O1-C2-S3-H11 64°; O1-C2-C4-C5 -3°; C4-C5-C6-C7 90° | 0.37
4: H9-O1-C2-S3 51°; O1-C2-S3-H11 63°; O1-C2-C4-C5 -2°; C4-C5-C6-C7 34° | 0.77
5: H9-O1-C2-S3 52°; O1-C2-S3-H11 54°; O1-C2-C4-C5 -120°; C4-C5-C6-C7 -92° | 1.03

O[C@H](S)/C=C\C1CC1

1: H9-O1-C2-S3 -44°; O1-C2-S3-H11 -72°; O1-C2-C4-C5 16°; C4-C5-C6-C7 144° | 0.00
2: H9-O1-C2-S3 -46°; O1-C2-S3-H11 -68°; O1-C2-C4-C5 -132°; C4-C5-C6-C7 -123° | 0.58
3: H9-O1-C2-S3 -45°; O1-C2-S3-H11 -68°; O1-C2-C4-C5 -140°; C4-C5-C6-C7 66° | 0.59
4: H9-O1-C2-S3 57°; O1-C2-S3-H11 54°; O1-C2-C4-C5 -128°; C4-C5-C6-C7 -32° | 2.35
5: H9-O1-C2-S3 176°; O1-C2-S3-H11 59°; O1-C2-C4-C5 -134°; C4-C5-C6-C7 68° | 3.00